Bond dissociation enthalpies (computed, gas phase, 298.15 K, some bonds left out, machine-learned potential, ±2 kJ/mol)

CC(=O)NC1CCCC(OC(C)=O)C1

bond: radicals formed, bond dissociation enthalpy (kJ/mol)
- C-C: [CH3] (methyl radical) + CC(=O)OC1CCCC(N[C]=O)C1, 368.9
- C-N: C[C]=O (acetyl radical) + CC(=O)OC1CCCC([NH])C1, 404.2
- C-N: CC([NH])=O + CC(=O)OC1C[CH]CCC1, 401.8
- C-O: CC(=O)NC1C[CH]CCC1 + CC([O])=O, 378.4
- C-O: CC(=O)NC1CCCC([O])C1 + C[C]=O (acetyl radical), 421.5
- C-C: CC(=O)NC1CCCC(O[C]=O)C1 + [CH3] (methyl radical), 392.8
- C-H: [CH2]C(=O)NC1CCCC(OC(C)=O)C1 + [H] (hydrogen atom), 411.7
- N-H: CC(=O)[N]C1CCCC(OC(C)=O)C1 + [H] (hydrogen atom), 449.0
- C-H: CC(=O)N[C]1CCCC(OC(C)=O)C1 + [H] (hydrogen atom), 397.2
- C-H: CC(=O)NC1[CH]CCC(OC(C)=O)C1 + [H] (hydrogen atom), 417.4
- C-H: CC(=O)NC1C[CH]CC(OC(C)=O)C1 + [H] (hydrogen atom), 415.3
- C-H: CC(=O)NC1CC[CH]C(OC(C)=O)C1 + [H] (hydrogen atom), 420.0
- C-H: CC(=O)NC1CCC[C](OC(C)=O)C1 + [H] (hydrogen atom), 405.2
- C-H: [CH2]C(=O)OC1CCCC(NC(C)=O)C1 + [H] (hydrogen atom), 412.2
- C-H: CC(=O)NC1[CH]C(OC(C)=O)CCC1 + [H] (hydrogen atom), 421.3

SC1C=CC=CC=C1

- C-S: [SH] (sulfanyl radical) + [CH]1C=CC=CC=C1, 201.7
- S-H: [S]C1C=CC=CC=C1 + [H] (hydrogen atom), 367.6
- C-H: S[C]1C=CC=CC=C1 + [H] (hydrogen atom), 302.1
- C-H: SC1[C]=CC=CC=C1 + [H] (hydrogen atom), 454.1
- C-H: SC1C=[C]C=CC=C1 + [H] (hydrogen atom), 448.6
- C-H: SC1C=C[C]=CC=C1 + [H] (hydrogen atom), 454.8

CCCCCCC(N)=O

- C-C: [CH3] (methyl radical) + [CH2]CCCCC(N)=O, 372.1
- C-C: [CH2]C (ethyl radical) + [CH2]CCCC(N)=O, 368.7
- C-C: [CH2]CC + [CH2]CCC(N)=O, 371.1
- C-C: [CH2]CCC + [CH2]CC(N)=O, 371.5
- C-C: [CH2]CCCC + [CH2]C(N)=O, 359.1
- C-C: [CH2]CCCCC + N[C]=O, 364.1
- C-N: CCCCCC[C]=O + [NH2] (amino radical), 410.1
- C-H: [CH2]CCCCCC(N)=O + [H] (hydrogen atom), 422.2
- C-H: C[CH]CCCCC(N)=O + [H] (hydrogen atom), 409.7
- C-H: CC[CH]CCCC(N)=O + [H] (hydrogen atom), 413.4
- C-H: CCC[CH]CCC(N)=O + [H] (hydrogen atom), 413.3
- C-H: CCCC[CH]CC(N)=O + [H] (hydrogen atom), 416.7
- C-H: CCCCC[CH]C(N)=O + [H] (hydrogen atom), 392.8
- N-H: CCCCCCC([NH])=O + [H] (hydrogen atom), 468.4

CC(C)(C)c1ccc(-c2ccccc2)nn1

- C-C: [CH3] (methyl radical) + C[C](C)c1ccc(-c2ccccc2)nn1, 316.7
- C-C: C[C](C)C (tert-butyl radical) + [c]1ccc(-c2ccccc2)nn1, 410.3
- C-C: CC(C)(C)c1cc[c]nn1 + [c]1ccccc1 (phenyl radical), 484.4
- C-H: [CH2]C(C)(C)c1ccc(-c2ccccc2)nn1 + [H] (hydrogen atom), 428.0
- C-H: CC(C)(C)c1[c]cc(-c2ccccc2)nn1 + [H] (hydrogen atom), 459.6
- C-H: CC(C)(C)c1c[c]c(-c2ccccc2)nn1 + [H] (hydrogen atom), 457.6
- C-H: CC(C)(C)c1ccc(-c2[c]cccc2)nn1 + [H] (hydrogen atom), 477.6
- C-H: CC(C)(C)c1ccc(-c2c[c]ccc2)nn1 + [H] (hydrogen atom), 471.2
- C-H: CC(C)(C)c1ccc(-c2cc[c]cc2)nn1 + [H] (hydrogen atom), 472.2

C=CC(NC(=O)c1ccccc1)N(C)C

- C-C: [CH]=C (vinyl radical) + CN(C)[CH]NC(=O)c1ccccc1, 392.1
- C-N: C=C[CH]N(C)C + [NH]C(=O)c1ccccc1, 321.6
- C-N: C=CC([NH])N(C)C + O=[C]c1ccccc1, 411.1
- C-C: C=CC(N[C]=O)N(C)C + [c]1ccccc1 (phenyl radical), 421.6
- C-N: C=C[CH]NC(=O)c1ccccc1 + C[N]C, 260.6
- C-N: C=CC([N]C)NC(=O)c1ccccc1 + [CH3] (methyl radical), 334.9
- C-H: [CH]=CC(NC(=O)c1ccccc1)N(C)C + [H] (hydrogen atom), 467.4
- C-H: C=[C]C(NC(=O)c1ccccc1)N(C)C + [H] (hydrogen atom), 460.8
- C-H: C=C[C](NC(=O)c1ccccc1)N(C)C + [H] (hydrogen atom), 347.1
- N-H: C=CC([N]C(=O)c1ccccc1)N(C)C + [H] (hydrogen atom), 444.2
- C-H: C=CC(NC(=O)c1[c]cccc1)N(C)C + [H] (hydrogen atom), 462.6
- C-H: C=CC(NC(=O)c1c[c]ccc1)N(C)C + [H] (hydrogen atom), 472.1
- C-H: C=CC(NC(=O)c1cc[c]cc1)N(C)C + [H] (hydrogen atom), 472.3
- C-H: [CH2]N(C)C(C=C)NC(=O)c1ccccc1 + [H] (hydrogen atom), 385.7

C#CCCC(=O)C=C(O)COC

- C-C: [C]#C + [CH2]CC(=O)C=C(O)COC, 523.3
- C-C: C#C[CH2] + [CH2]C(=O)C=C(O)COC, 305.1
- C-C: C#CC[CH2] + COCC(O)=C[C]=O, 374.4
- C-C: C#CCC[C]=O + [CH]=C(O)COC, 461.0
- C-O: C#CCCC(=O)C=[C]COC + [OH] (hydroxyl radical), 508.2
- C-O: C#CCCC(=O)C=C([CH2])O + C[O] (methoxy radical), 305.6
- C-O: C#CCCC(=O)C=C(O)C[O] + [CH3] (methyl radical), 351.6
- C-H: [C]#CCCC(=O)C=C(O)COC + [H] (hydrogen atom), 557.3
- C-H: C#C[CH]CC(=O)C=C(O)COC + [H] (hydrogen atom), 374.3
- C-H: C#CC[CH]C(=O)C=C(O)COC + [H] (hydrogen atom), 386.6
- C-H: C#CCCC(=O)[C]=C(O)COC + [H] (hydrogen atom), 492.7
- O-H: C#CCCC(=O)C=C([O])COC + [H] (hydrogen atom), 407.4
- C-H: C#CCCC(=O)C=C(O)[CH]OC + [H] (hydrogen atom), 348.9
- C-H: C#CCCC(=O)C=C(O)CO[CH2] + [H] (hydrogen atom), 405.7

FC(F)(F)c1ccc(Cc2ccccc2)s1

- C-F: [F] (fluorine atom) + F[C](F)c1ccc(Cc2ccccc2)s1, 491.4
- C-C: F[C](F)F + [c]1ccc(Cc2ccccc2)s1, 475.3
- C-C: FC(F)(F)c1cc[c]s1 + [CH2]c1ccccc1 (benzyl radical), 403.5
- C-C: [CH2]c1ccc(C(F)(F)F)s1 + [c]1ccccc1 (phenyl radical), 369.5
- C-H: FC(F)(F)c1[c]cc(Cc2ccccc2)s1 + [H] (hydrogen atom), 488.1
- C-H: FC(F)(F)c1c[c]c(Cc2ccccc2)s1 + [H] (hydrogen atom), 485.8
- C-H: FC(F)(F)c1ccc([CH]c2ccccc2)s1 + [H] (hydrogen atom), 338.3
- C-H: FC(F)(F)c1ccc(Cc2[c]cccc2)s1 + [H] (hydrogen atom), 472.5
- C-H: FC(F)(F)c1ccc(Cc2c[c]ccc2)s1 + [H] (hydrogen atom), 471.9
- C-H: FC(F)(F)c1ccc(Cc2cc[c]cc2)s1 + [H] (hydrogen atom), 473.0

C=Cc1cccc(SC)n1

- C-C: [CH]=C (vinyl radical) + CSc1ccc[c]n1, 473.5
- C-S: C=Cc1ccc[c]n1 + C[S], 352.5
- C-S: C=Cc1cccc([S])n1 + [CH3] (methyl radical), 310.0
- C-H: [CH]=Cc1cccc(SC)n1 + [H] (hydrogen atom), 467.9
- C-H: C=[C]c1cccc(SC)n1 + [H] (hydrogen atom), 442.8
- C-H: C=Cc1[c]ccc(SC)n1 + [H] (hydrogen atom), 476.4
- C-H: C=Cc1c[c]cc(SC)n1 + [H] (hydrogen atom), 469.2
- C-H: C=Cc1cc[c]c(SC)n1 + [H] (hydrogen atom), 476.8
- C-H: [CH2]Sc1cccc(C=C)n1 + [H] (hydrogen atom), 396.1